**Conformers (calculated, isolated molecules, atoms numbered as in the SMILES, hydrogens last, machine-learned potential, ±0.1 kcal/mol)**

C[S@@](=O)/C=N\C(=O)C[C@H]1CO1:

| conformer | shape | ΔE (kcal/mol) |
| --- | --- | --- |
| 1 | C1-S2-C4-N5 -94°; C4-N5-C6-O7 83°; N5-C6-C8-C9 159°; C6-C8-C9-C10 91° | 0.00 |
| 2 | C1-S2-C4-N5 92°; C4-N5-C6-O7 -73°; N5-C6-C8-C9 -174°; C6-C8-C9-C10 95° | 1.77 |
| 3 | C1-S2-C4-N5 98°; C4-N5-C6-O7 -56°; N5-C6-C8-C9 -96°; C6-C8-C9-C10 -36° | 1.82 |
| 4 | C1-S2-C4-N5 93°; C4-N5-C6-O7 -68°; N5-C6-C8-C9 -33°; C6-C8-C9-C10 -131° | 1.86 |

C[S@@](=O)/C=N\C(=O)Cc1ccccc1:

| conformer | shape | ΔE (kcal/mol) |
| --- | --- | --- |
| 1 | C1-S2-C4-N5 -97°; C4-N5-C6-O7 85°; N5-C6-C8-C9 14°; C6-C8-C9-C10 -84° | 0.00 |
| 2 | C1-S2-C4-N5 92°; C4-N5-C6-O7 -76°; N5-C6-C8-C9 -78°; C6-C8-C9-C10 89° | 0.43 |
| 3 | C1-S2-C4-N5 -92°; C4-N5-C6-O7 81°; N5-C6-C8-C9 176°; C6-C8-C9-C10 -79° | 0.49 |
| 4 | C1-S2-C4-N5 94°; C4-N5-C6-O7 -68°; N5-C6-C8-C9 -56°; C6-C8-C9-C10 102° | 0.70 |

C[S@@](=O)/C=N\C(=O)Cc1ccncc1:

| conformer | shape | ΔE (kcal/mol) |
| --- | --- | --- |
| 1 | C1-S2-C4-N5 -121°; C4-N5-C6-O7 -89°; N5-C6-C8-C9 -33°; C6-C8-C9-C10 -105° | 0.00 |
| 2 | C1-S2-C4-N5 -97°; C4-N5-C6-O7 85°; N5-C6-C8-C9 15°; C6-C8-C9-C10 96° | 0.19 |
| 3 | C1-S2-C4-N5 -93°; C4-N5-C6-O7 81°; N5-C6-C8-C9 174°; C6-C8-C9-C10 99° | 0.44 |
| 4 | C1-S2-C4-N5 -94°; C4-N5-C6-O7 83°; N5-C6-C8-C9 -90°; C6-C8-C9-C10 115° | 1.26 |
| 5 | C1-S2-C4-N5 94°; C4-N5-C6-O7 -68°; N5-C6-C8-C9 -60°; C6-C8-C9-C10 100° | 2.00 |

C[S@@](=O)CC(=O)/N=C/C(F)(F)F:

| conformer | shape | ΔE (kcal/mol) |
| --- | --- | --- |
| 1 | C1-S2-C4-C5 -72°; S2-C4-C5-O6 83°; C4-C5-N7-C8 101°; N7-C8-C9-F10 -2° | 0.00 |
| 2 | C1-S2-C4-C5 -167°; S2-C4-C5-O6 -78°; C4-C5-N7-C8 -100°; N7-C8-C9-F10 1° | 1.88 |
| 3 | C1-S2-C4-C5 -91°; S2-C4-C5-O6 -118°; C4-C5-N7-C8 -120°; N7-C8-C9-F10 1° | 2.40 |

C[S@@](=O)CC(=O)/N=C\C(F)(F)F:

| conformer | shape | ΔE (kcal/mol) |
| --- | --- | --- |
| 1 | C1-S2-C4-C5 -65°; S2-C4-C5-O6 101°; C4-C5-N7-C8 114°; N7-C8-C9-F10 -124° | 0.00 |
| 2 | C1-S2-C4-C5 -176°; S2-C4-C5-O6 -110°; C4-C5-N7-C8 -107°; N7-C8-C9-F10 133° | 0.51 |
| 3 | C1-S2-C4-C5 71°; S2-C4-C5-O6 -95°; C4-C5-N7-C8 -111°; N7-C8-C9-F10 129° | 1.01 |
| 4 | C1-S2-C4-C5 -65°; S2-C4-C5-O6 174°; C4-C5-N7-C8 -90°; N7-C8-C9-F10 137° | 1.28 |

C[S@@](=O)CC(=O)/N=C/C=O:

| conformer | shape | ΔE (kcal/mol) |
| --- | --- | --- |
| 1 | C1-S2-C4-C5 -71°; S2-C4-C5-O6 84°; C4-C5-N7-C8 107°; N7-C8-C9-O10 -177° | 0.00 |
| 2 | C1-S2-C4-C5 -170°; S2-C4-C5-O6 -79°; C4-C5-N7-C8 -103°; N7-C8-C9-O10 179° | 1.84 |
| 3 | C1-S2-C4-C5 -163°; S2-C4-C5-O6 136°; C4-C5-N7-C8 112°; N7-C8-C9-O10 -179° | 2.25 |
| 4 | C1-S2-C4-C5 -91°; S2-C4-C5-O6 -120°; C4-C5-N7-C8 -122°; N7-C8-C9-O10 179° | 2.74 |